**Conformers, calculated (isolated molecules, atoms numbered as in the SMILES, hydrogens last, machine-learned potential, ±0.1 kcal/mol)**

CC(=O)OCc1cccc(C(=O)OO)c1:

| conformer | shape | energy above the lowest (kcal/mol) |
| --- | --- | --- |
| 1 | C1-C2-O4-C5 177°; C2-O4-C5-C6 -84°; O4-C5-C6-C7 96°; C9-C10-C11-O12 -180°; C10-C11-O13-O14 -180°; hydrogen bond O14-H···O12 1.82 Å | 0.00 |
| 2 | C1-C2-O4-C5 -177°; C2-O4-C5-C6 84°; O4-C5-C6-C7 -97°; C9-C10-C11-O12 2°; C10-C11-O13-O14 -179°; hydrogen bond O14-H···O12 1.82 Å | 0.03 |
| 3 | C1-C2-O4-C5 177°; C2-O4-C5-C6 -84°; O4-C5-C6-C7 -81°; C9-C10-C11-O12 0°; C10-C11-O13-O14 180°; hydrogen bond O14-H···O12 1.82 Å | 0.43 |
| 4 | C1-C2-O4-C5 -178°; C2-O4-C5-C6 -177°; O4-C5-C6-C7 101°; C9-C10-C11-O12 180°; C10-C11-O13-O14 180°; hydrogen bond O14-H···O12 1.82 Å | 1.07 |
| 5 | C1-C2-O4-C5 178°; C2-O4-C5-C6 178°; O4-C5-C6-C7 -109°; C9-C10-C11-O12 1°; C10-C11-O13-O14 -180°; hydrogen bond O14-H···O12 1.83 Å | 1.07 |

CC(=O)OCc1cccc(C2CCC2)c1:

| conformer | shape | energy above the lowest (kcal/mol) |
| --- | --- | --- |
| 1 | C1-C2-O4-C5 177°; C2-O4-C5-C6 -85°; O4-C5-C6-C7 -85°; C9-C10-C11-C12 127° | 0.00 |
| 2 | C1-C2-O4-C5 -177°; C2-O4-C5-C6 86°; O4-C5-C6-C7 84°; C9-C10-C11-C12 52° | 0.29 |
| 3 | C1-C2-O4-C5 177°; C2-O4-C5-C6 -86°; O4-C5-C6-C7 96°; C9-C10-C11-C12 53° | 0.38 |
| 4 | C1-C2-O4-C5 179°; C2-O4-C5-C6 -85°; O4-C5-C6-C7 97°; C9-C10-C11-C12 129° | 0.40 |
| 5 | C1-C2-O4-C5 176°; C2-O4-C5-C6 -84°; O4-C5-C6-C7 101°; C9-C10-C11-C12 43° | 0.55 |

CC(=O)OCc1cccc(CN)c1:

| conformer | shape | energy above the lowest (kcal/mol) |
| --- | --- | --- |
| 1 | C1-C2-O4-C5 177°; C2-O4-C5-C6 -87°; O4-C5-C6-C7 -87°; C9-C10-C11-N12 -41°; C10-C11-N12-H24 -66° | 0.00 |
| 2 | C1-C2-O4-C5 -178°; C2-O4-C5-C6 87°; O4-C5-C6-C7 -92°; C9-C10-C11-N12 -138°; C10-C11-N12-H24 -178° | 0.09 |
| 3 | C1-C2-O4-C5 177°; C2-O4-C5-C6 -85°; O4-C5-C6-C7 98°; C9-C10-C11-N12 -144°; C10-C11-N12-H24 -176° | 0.12 |
| 4 | C1-C2-O4-C5 179°; C2-O4-C5-C6 -84°; O4-C5-C6-C7 99°; C9-C10-C11-N12 -84°; C10-C11-N12-H24 59° | 0.22 |
| 5 | C1-C2-O4-C5 -180°; C2-O4-C5-C6 179°; O4-C5-C6-C7 -98°; C9-C10-C11-N12 87°; C10-C11-N12-H24 59° | 0.80 |

CC(=O)OCc1cccc(O)c1:

| conformer | shape | energy above the lowest (kcal/mol) |
| --- | --- | --- |
| 1 | C1-C2-O4-C5 -177°; C2-O4-C5-C6 86°; O4-C5-C6-C7 86°; C9-C10-O11-H21 -179° | 0.00 |
| 2 | C1-C2-O4-C5 177°; C2-O4-C5-C6 -87°; O4-C5-C6-C7 95°; C9-C10-O11-H21 0° | 0.61 |
| 3 | C1-C2-O4-C5 -177°; C2-O4-C5-C6 86°; O4-C5-C6-C7 -97°; C9-C10-O11-H21 -180° | 0.66 |
| 4 | C1-C2-O4-C5 180°; C2-O4-C5-C6 -180°; O4-C5-C6-C7 103°; C9-C10-O11-H21 -180° | 1.17 |
| 5 | C1-C2-O4-C5 180°; C2-O4-C5-C6 -179°; O4-C5-C6-C7 85°; C9-C10-O11-H21 0° | 1.23 |

CC(=O)OCc1cccc(ON=O)c1:

| conformer | shape | energy above the lowest (kcal/mol) |
| --- | --- | --- |
| 1 | C1-C2-O4-C5 178°; C2-O4-C5-C6 -85°; O4-C5-C6-C7 97°; C9-C10-O11-N12 52°; C10-O11-N12-O13 -178° | 0.00 |
| 2 | C1-C2-O4-C5 -177°; C2-O4-C5-C6 86°; O4-C5-C6-C7 84°; C9-C10-O11-N12 -51°; C10-O11-N12-O13 178° | 0.06 |
| 3 | C1-C2-O4-C5 -178°; C2-O4-C5-C6 85°; O4-C5-C6-C7 83°; C9-C10-O11-N12 53°; C10-O11-N12-O13 -178° | 0.13 |
| 4 | C1-C2-O4-C5 180°; C2-O4-C5-C6 179°; O4-C5-C6-C7 108°; C9-C10-O11-N12 -132°; C10-O11-N12-O13 -177° | 0.74 |
| 5 | C1-C2-O4-C5 -180°; C2-O4-C5-C6 -180°; O4-C5-C6-C7 98°; C9-C10-O11-N12 132°; C10-O11-N12-O13 178° | 0.75 |

CC(=O)OCc1cccc(OS(=O)(=O)O)c1:

| conformer | shape | energy above the lowest (kcal/mol) |
| --- | --- | --- |
| 1 | C1-C2-O4-C5 173°; C2-O4-C5-C6 -70°; O4-C5-C6-C7 156°; C9-C10-O11-S12 -113°; C10-O11-S12-O13 -57° | 0.00 |
| 2 | C1-C2-O4-C5 -180°; C2-O4-C5-C6 88°; O4-C5-C6-C7 95°; C9-C10-O11-S12 85°; C10-O11-S12-O13 -176° | 0.40 |
| 3 | C1-C2-O4-C5 -177°; C2-O4-C5-C6 81°; O4-C5-C6-C7 -106°; C9-C10-O11-S12 100°; C10-O11-S12-O13 -178° | 0.47 |
| 4 | C1-C2-O4-C5 178°; C2-O4-C5-C6 -71°; O4-C5-C6-C7 159°; C9-C10-O11-S12 -113°; C10-O11-S12-O13 -57° | 0.59 |
| 5 | C1-C2-O4-C5 -178°; C2-O4-C5-C6 77°; O4-C5-C6-C7 -130°; C9-C10-O11-S12 77°; C10-O11-S12-O13 174° | 0.80 |